Bond lengths and angles, computed (isolated molecules, atoms numbered as in the SMILES, hydrogens last)

**CO[C@H]1N[C@H]([C@](C)(C=O)c2cocc2N)CS1**

| bond | length (Å) |
| --- | --- |
| C1-O2 | 1.413 |
| O2-C3 | 1.407 |
| C3-N4 | 1.434 |
| N4-C5 | 1.469 |
| C5-C6 | 1.543 |
| C6-C7 | 1.538 |
| C6-C8 | 1.524 |
| C8=O9 | 1.206 |
| C6-C10 | 1.505 |
| C10:C11 | 1.361 |
| C11:O12 | 1.349 |
| O12:C13 | 1.369 |
| C13:C14 | 1.358 |
| C14-N15 | 1.397 |
| C5-C16 | 1.527 |
| C16-S17 | 1.818 |
| S17-C3 | 1.824 |
| C14:C10 | 1.444 |

| angle | value (degrees) |
| --- | --- |
| C1-O2-C3 | 112.7 |
| O2-C3-N4 | 109.3 |
| O2-C3-S17 | 113.3 |
| N4-C3-S17 | 105.3 |
| C3-N4-C5 | 108.8 |
| N4-C5-C6 | 112.5 |
| N4-C5-C16 | 105.9 |
| C6-C5-C16 | 112.7 |
| C5-C6-C7 | 108.2 |
| C5-C6-C8 | 110.6 |
| C5-C6-C10 | 115.1 |
| C7-C6-C8 | 104.5 |
| C7-C6-C10 | 109.8 |
| C8-C6-C10 | 108.2 |

**CO[C@H]1N[C@H]([C@@](C)(C=O)c2cocc2N)CS1**

| bond | length (Å) |
| --- | --- |
| C1-O2 | 1.413 |
| O2-C3 | 1.392 |
| C3-N4 | 1.430 |
| N4-C5 | 1.469 |
| C5-C6 | 1.543 |
| C6-C7 | 1.538 |
| C6-C8 | 1.522 |
| C8=O9 | 1.208 |
| C6-C10 | 1.508 |
| C10:C11 | 1.361 |
| C11:O12 | 1.349 |
| O12:C13 | 1.369 |
| C13:C14 | 1.358 |
| C14-N15 | 1.398 |
| C5-C16 | 1.534 |
| C16-S17 | 1.816 |
| S17-C3 | 1.870 |
| C14:C10 | 1.443 |

| angle | value (degrees) |
| --- | --- |
| C1-O2-C3 | 112.7 |
| O2-C3-N4 | 108.1 |
| O2-C3-S17 | 112.4 |
| N4-C3-S17 | 106.8 |
| C3-N4-C5 | 107.4 |
| N4-C5-C6 | 112.5 |
| N4-C5-C16 | 106.6 |
| C6-C5-C16 | 116.0 |
| C5-C6-C7 | 109.7 |
| C5-C6-C8 | 113.0 |
| C5-C6-C10 | 111.5 |
| C7-C6-C8 | 105.0 |
| C7-C6-C10 | 109.2 |
| C8-C6-C10 | 108.1 |

**CO[C@H]1N[C@@H]([C@](C)(C=O)c2cocc2N)CS1**

| bond | length (Å) |
| --- | --- |
| C1-O2 | 1.414 |
| O2-C3 | 1.384 |
| C3-N4 | 1.435 |
| N4-C5 | 1.463 |
| C5-C6 | 1.543 |
| C6-C7 | 1.537 |
| C6-C8 | 1.523 |
| C8=O9 | 1.208 |
| C6-C10 | 1.506 |
| C10:C11 | 1.360 |
| C11:O12 | 1.350 |
| O12:C13 | 1.369 |
| C13:C14 | 1.358 |
| C14-N15 | 1.399 |
| C5-C16 | 1.535 |
| C16-S17 | 1.811 |
| S17-C3 | 1.882 |
| C14:C10 | 1.443 |

| angle | value (degrees) |
| --- | --- |
| C1-O2-C3 | 112.6 |
| O2-C3-N4 | 107.4 |
| O2-C3-S17 | 113.3 |
| N4-C3-S17 | 107.4 |
| C3-N4-C5 | 108.6 |
| N4-C5-C6 | 112.1 |
| N4-C5-C16 | 106.6 |
| C6-C5-C16 | 116.6 |
| C5-C6-C7 | 109.7 |
| C5-C6-C8 | 113.0 |
| C5-C6-C10 | 111.0 |
| C7-C6-C8 | 105.0 |
| C7-C6-C10 | 109.5 |
| C8-C6-C10 | 108.4 |

**CO[C@H]1N[C@@H]([C@@](C)(C=O)c2cocc2N)CS1**

| bond | length (Å) |
| --- | --- |
| C1-O2 | 1.417 |
| O2-C3 | 1.398 |
| C3-N4 | 1.454 |
| N4-C5 | 1.464 |
| C5-C6 | 1.541 |
| C6-C7 | 1.537 |
| C6-C8 | 1.525 |
| C8=O9 | 1.207 |
| C6-C10 | 1.504 |
| C10:C11 | 1.361 |
| C11:O12 | 1.350 |
| O12:C13 | 1.368 |
| C13:C14 | 1.358 |
| C14-N15 | 1.399 |
| C5-C16 | 1.519 |
| C16-S17 | 1.805 |
| S17-C3 | 1.831 |
| C14:C10 | 1.443 |

| angle | value (degrees) |
| --- | --- |
| C1-O2-C3 | 115.3 |
| O2-C3-N4 | 112.4 |
| O2-C3-S17 | 114.6 |
| N4-C3-S17 | 106.6 |
| C3-N4-C5 | 114.4 |
| N4-C5-C6 | 111.7 |
| N4-C5-C16 | 105.8 |
| C6-C5-C16 | 113.8 |
| C5-C6-C7 | 109.0 |
| C5-C6-C8 | 109.3 |
| C5-C6-C10 | 114.4 |
| C7-C6-C8 | 104.7 |
| C7-C6-C10 | 110.3 |
| C8-C6-C10 | 108.6 |

**CC[C@H](Cl)c1ccc(Cl)cc1**

| bond | length (Å) |
| --- | --- |
| C1-C2 | 1.523 |
| C2-C3 | 1.522 |
| C3-Cl4 | 1.805 |
| C3-C5 | 1.501 |
| C5:C6 | 1.391 |
| C6:C7 | 1.392 |
| C7:C8 | 1.386 |
| C8-Cl9 | 1.731 |
| C8:C10 | 1.391 |
| C10:C11 | 1.387 |
| C11:C5 | 1.395 |

| angle | value (degrees) |
| --- | --- |
| C1-C2-C3 | 111.8 |
| C2-C3-Cl4 | 108.8 |
| C2-C3-C5 | 113.9 |
| Cl4-C3-C5 | 109.7 |
| C3-C5-C6 | 120.1 |
| C3-C5-C11 | 121.0 |
| C6-C5-C11 | 118.9 |
| C5-C6-C7 | 121.0 |
| C6-C7-C8 | 119.0 |
| C7-C8-Cl9 | 119.5 |
| C7-C8-C10 | 121.1 |
| Cl9-C8-C10 | 119.4 |
| C8-C10-C11 | 119.2 |
| C10-C11-C5 | 120.8 |

**C[C@H](Cc1ccncc1)OC(=O)C[C@H]1CO1**

| bond | length (Å) |
| --- | --- |
| C1-C2 | 1.511 |
| C2-C3 | 1.522 |
| C3-C4 | 1.504 |
| C4:C5 | 1.394 |
| C5:C6 | 1.389 |
| C6:N7 | 1.337 |
| N7:C8 | 1.335 |
| C8:C9 | 1.390 |
| C2-O10 | 1.444 |
| O10-C11 | 1.348 |
| C11=O12 | 1.204 |
| C11-C13 | 1.504 |
| C13-C14 | 1.509 |
| C14-C15 | 1.460 |
| C15-O16 | 1.436 |
| C9:C4 | 1.391 |
| O16-C14 | 1.424 |

| angle | value (degrees) |
| --- | --- |
| C1-C2-C3 | 112.8 |
| C1-C2-O10 | 108.3 |
| C3-C2-O10 | 106.9 |
| C2-C3-C4 | 112.8 |
| C3-C4-C5 | 121.9 |
| C3-C4-C9 | 121.2 |
| C5-C4-C9 | 117.0 |
| C4-C5-C6 | 119.3 |
| C5-C6-N7 | 124.0 |
| C6-N7-C8 | 116.5 |
| N7-C8-C9 | 123.8 |
| C8-C9-C4 | 119.5 |
| C2-O10-C11 | 117.3 |
| O10-C11-O12 | 124.5 |